## Electron affinities of radicals (computed, isolated molecules, 298.15 K, ±0.5 kcal/mol)

radical,anion,electron affinity (kcal/mol)
C=C(C)C([NH])(O)COC,C=C(C)C([NH-])(O)COC,38.4
C=C(C)C(N)([O])COC,C=C(C)C(N)([O-])COC,53.8
C=CCC(C[NH])CCS(C)(=O)=O,C=CCC(C[NH-])CCS(C)(=O)=O,37.8
C=CCC(CN)C[CH]S(C)(=O)=O,C=CCC(CN)C[CH-]S(C)(=O)=O,48.8
[CH2]S(=O)(=O)CCC(CN)CC=C,C=CCC(CN)CCS([CH2-])(=O)=O,54.8
COc1cccc(C=CB([O])O)c1,COc1cccc(C=CB([O-])O)c1,75.3